**Computed conformers of NCc1cc(CO)ncn1 (gas phase, atoms numbered as in the SMILES, hydrogens last, ±0.4 kJ/mol)**

conformer: shape | relative energy (kJ/mol)
1: H11-N1-C2-C3 77°; N1-C2-C3-C4 13°; C4-C5-C6-O7 -176°; C5-C6-O7-H18 -5°; hydrogen bond O7-H···N8 1.99 Å | 0.0
2: H11-N1-C2-C3 -64°; N1-C2-C3-C4 133°; C4-C5-C6-O7 -174°; C5-C6-O7-H18 -7°; hydrogen bond O7-H···N8 2.00 Å | 1.2
3: H11-N1-C2-C3 50°; N1-C2-C3-C4 138°; C4-C5-C6-O7 1°; C5-C6-O7-H18 178° | 7.1